Computed tautomeric equilibria (isolated molecules, 298.15 K, ±0.016 to 0.04 eV)

tautomer A: tautomer B | ΔH (A to B) (eV) | ΔG (A to B) (eV) | B at equilibrium (%)
O=C(Cl)Cc1cccs1: OC(Cl)=Cc1cccs1 | 0.623 | 0.625 | <1
CN(Cc1ccc([N+](=O)[O-])cc1)C(=O)CCCO: CN(Cc1ccc([N+](=O)[O-])cc1)C(O)=CCCO | 0.927 | 0.937 | <1
CC(=O)c1ccc2cc(Cl)oc2c1: C=C(O)c1ccc2cc(Cl)oc2c1 | 0.539 | 0.553 | <1
COC(=O)CC(C)(C)C(C)=O: C=C(O)C(C)(C)C=C(O)OC | 1.713 | 1.750 | <1
COC(=O)CC(C)(C)C(C)=O: C=C(O)C(C)(C)CC(=O)OC | 0.538 | 0.581 | <1
COC(=O)CC(C)(C)C(C)=O: COC(O)=CC(C)(C)C(C)=O | 1.072 | 1.089 | <1
CCC(=O)OC(=O)CCF: CC=C(O)OC(O)=CCF | 1.771 | 1.782 | <1
CCC(=O)OC(=O)CCF: CC=C(O)OC(=O)CCF | 0.720 | 0.749 | <1
CCC(=O)OC(=O)CCF: CCC(=O)OC(O)=CCF | 0.736 | 0.748 | <1
CCCNC(=O)C(CSC)[N+](=O)[O-]: CCCN=C(O)C(CSC)=[N+]([O-])O | 0.788 | 0.800 | <1
CCCNC(=O)C(CSC)[N+](=O)[O-]: CCCN=C(O)C(CSC)[N+](=O)[O-] | 0.613 | 0.635 | <1
CCCNC(=O)C(CSC)[N+](=O)[O-]: CCCNC(O)=C(CSC)[N+](=O)[O-] | 0.326 | 0.346 | <1
CCCNC(=O)C(CSC)[N+](=O)[O-]: CCCNC(=O)C(CSC)=[N+]([O-])O | 0.108 | 0.148 | <1
CCCOC(=O)c1cccc(S)c1: CCCOC(=O)C1=CC=CC(=S)C1 | 1.068 | 1.066 | <1
CP(C)C1(C=Nc2ncco2)NCC1NC(=O)NC1CCCCC1: CP(C)C1(C=Nc2ncco2)NCC1NC(O)=NC1CCCCC1 | 0.813 | 0.840 | <1
COC(=O)C=CCNC(C)=O: COC(=O)C=CCN=C(C)O | 0.536 | 0.528 | <1
COC(=O)C=CCNC(C)=O: C=C(O)NCC=CC(=O)OC | 1.055 | 1.066 | <1
NC(=O)c1cscc1N: N=C(O)c1cscc1N | 0.591 | 0.600 | <1
CC(=O)NC(O)C(=O)OCOC(C)=O: C=C(O)OCOC(O)=C(O)N=C(C)O | 2.412 | 2.469 | <1
CC(=O)NC(O)C(=O)OCOC(C)=O: CC(=O)NC(=O)C(O)OCOC(C)=O | 0.061 | 0.115 | 1
CC(=O)NC(O)C(=O)OCOC(C)=O: C=C(O)OCOC(O)C(=O)N=C(C)O | 1.647 | 1.705 | <1
CC(=O)NC(O)C(=O)OCOC(C)=O: C=C(O)OCOC(O)C(O)=NC(C)=O | 1.605 | 1.687 | <1
COCC(=O)OCCl: COC=C(O)OCCl | 0.955 | 0.942 | <1